Snake of single atoms of Mg and O, Mg6O6, computed:

Start (Å):
O (-0.01, 0.06, -0.05); Mg (1.03, 1.77, 0.09); O (2.55, 2.66, -0.11); Mg (3.97, 1.33, 0.02); O (5.04, -0.21, 0.06); Mg (6.34, -1.81, -0.06); O (7.93, -2.59, -0.00); Mg (9.24, -1.17, 0.00); O (10.24, 0.62, 0.00); Mg (11.48, 2.10, -0.05); O (13.15, 2.38, -0.02); Mg (14.37, 0.91, -0.03)

Relaxed: Mg6O6
Energy released: 328 kJ/mol, ±2%

Relaxed positions (Å):
O (-2.76, 0.81, 0.03); Mg (-0.90, 0.59, 0.01); O (0.86, 0.39, -0.01); Mg (2.65, 0.28, -0.02); O (4.43, 0.19, -0.03); Mg (6.22, 0.24, -0.03); O (8.01, 0.31, -0.03); Mg (9.79, 0.42, -0.03); O (11.58, 0.53, -0.01); Mg (13.36, 0.66, -0.01); O (15.15, 0.78, -0.01); Mg (16.93, 0.85, -0.00)

Stick-man of single atoms of C and F, C10F8:

Start (Å):
C 1.32 -0.00 0.02
C 0.61 1.06 -0.16
C -0.61 1.06 0.02
C -1.35 0.00 -0.07
C -0.66 -1.17 -0.06
C 0.54 -1.15 0.02
F -0.02 -3.57 0.15
F -0.01 -4.86 0.06
C -2.97 -1.76 -0.04
C -1.77 -1.92 -0.10
C 1.73 -2.06 -0.02
C 2.86 -1.93 -0.02
F -2.00 -8.10 0.01
F -1.44 -7.12 -0.01
F -0.94 -6.39 0.05
F 0.76 -6.26 0.04
F 1.46 -7.19 0.15
F 1.97 -8.12 0.03

Relaxed: C10F, 3 F2 (fluorine) and F
Energy released: 5700 kJ/mol, ±2%

Relaxed positions (Å):
C 0.56 -0.96 0.20
C 0.04 0.27 0.21
C -1.23 0.53 0.28
C -2.12 -0.47 0.36
C -1.67 -1.80 0.33
C -0.36 -2.06 0.26
F -1.99 -4.73 -1.02
F -1.07 -4.29 -2.00
C -4.36 -1.95 0.43
C -3.11 -1.53 0.39
C 1.06 -2.31 0.16
C 2.05 -3.17 0.12
F -1.13 -9.57 -0.39
F 0.15 -7.02 -0.77
F 0.95 -5.96 -0.28
F 3.33 -2.94 0.05
F 4.72 -5.45 1.21
F 3.66 -6.06 0.50